Computed reaction enthalpies from bond strengths (isolated molecules, 298.15 K, bond dissociation enthalpies in kcal/mol, machine-learned potential, ±0.5 kcal/mol)

C=CN1CCOC(CO)C1 + [H][H] (hydrogen) -> C=CN1CCOCC1 + CO (methanol)
Broken: C-C in C=CN1CCOC(CO)C1 87.1, H-H in [H][H] (hydrogen) 104.1
Formed: C-H in C=CN1CCOCC1 97.1, C-H in CO (methanol) 96.0
ΔH = 191.2 - 193.1 = -1.9 kcal/mol

C=CN1CCOC(Cl)C1 + Cl (hydrogen chloride) -> ClC1CN(Cl)CCO1 + C=C (ethylene)
Broken: N-C in C=CN1CCOC(Cl)C1 97.0, Cl-H in Cl (hydrogen chloride) 103.0
Formed: N-Cl in ClC1CN(Cl)CCO1 58.0, C-H in C=C (ethylene) 110.5
ΔH = 200.0 - 168.5 = 31.5 kcal/mol